Bond dissociation enthalpy by substituent, computed (gas phase, 298.15 K, from a machine-learned potential, ±0.6 kcal/mol)

{"substituent": "methylsulfonyl", "molecule": "CS(=O)(=O)CNC(=O)c1cccc(CO)c1", "product": "CS(=O)(=O)CNC(=O)c1[c]c(CO)ccc1 + [H]", "bond_dissociation_enthalpy_kcal_per_mol": 111.8}
{"substituent": "methoxycarbonyl", "molecule": "COC(=O)CNC(=O)c1cccc(CO)c1", "product": "COC(=O)CNC(=O)c1[c]c(CO)ccc1 + [H]", "bond_dissociation_enthalpy_kcal_per_mol": 112.0}
{"substituent": "hydroxymethyl", "molecule": "O=C(NCCO)c1cccc(CO)c1", "product": "O=C(NCCO)c1[c]c(CO)ccc1 + [H]", "bond_dissociation_enthalpy_kcal_per_mol": 111.2}
{"substituent": "cyano", "molecule": "N#CCNC(=O)c1cccc(CO)c1", "product": "N#CCNC(=O)c1[c]c(CO)ccc1 + [H]", "bond_dissociation_enthalpy_kcal_per_mol": 111.5}
{"substituent": "methylthio", "molecule": "CSCNC(=O)c1cccc(CO)c1", "product": "CSCNC(=O)c1[c]c(CO)ccc1 + [H]", "bond_dissociation_enthalpy_kcal_per_mol": 111.3}
{"substituent": "ethyl", "molecule": "CCCNC(=O)c1cccc(CO)c1", "product": "CCCNC(=O)c1[c]c(CO)ccc1 + [H]", "bond_dissociation_enthalpy_kcal_per_mol": 111.2}
{"substituent": "hydroxy", "molecule": "O=C(NCO)c1cccc(CO)c1", "product": "O=C(NCO)c1[c]c(CO)ccc1 + [H]", "bond_dissociation_enthalpy_kcal_per_mol": 111.8}
{"substituent": "fluoro", "molecule": "O=C(NCF)c1cccc(CO)c1", "product": "O=C(NCF)c1[c]c(CO)ccc1 + [H]", "bond_dissociation_enthalpy_kcal_per_mol": 109.2}
{"substituent": "cyclopropyl", "molecule": "O=C(NCC1CC1)c1cccc(CO)c1", "product": "O=C(NCC1CC1)c1[c]c(CO)ccc1 + [H]", "bond_dissociation_enthalpy_kcal_per_mol": 111.2}
{"substituent": "H", "molecule": "CNC(=O)c1cccc(CO)c1", "product": "CNC(=O)c1[c]c(CO)ccc1 + [H]", "bond_dissociation_enthalpy_kcal_per_mol": 111.3}
{"substituent": "amino", "molecule": "NCNC(=O)c1cccc(CO)c1", "product": "NCNC(=O)c1[c]c(CO)ccc1 + [H]", "bond_dissociation_enthalpy_kcal_per_mol": 111.4}
{"substituent": "acetyl", "molecule": "CC(=O)CNC(=O)c1cccc(CO)c1", "product": "CC(=O)CNC(=O)c1[c]c(CO)ccc1 + [H]", "bond_dissociation_enthalpy_kcal_per_mol": 111.8}

{"substituent": "cyanomethyl", "molecule": "CCCCC#N", "product": "C[CH]CCC#N + [H]", "bond_dissociation_enthalpy_kcal_per_mol": 99.1}
{"substituent": "mercapto", "molecule": "CCCS", "product": "C[CH]CS + [H]", "bond_dissociation_enthalpy_kcal_per_mol": 97.6}
{"substituent": "4-nitrophenyl", "molecule": "CCCc1ccc([N+](=O)[O-])cc1", "product": "C[CH]Cc1ccc([N+](=O)[O-])cc1 + [H]", "bond_dissociation_enthalpy_kcal_per_mol": 99.2}
{"substituent": "formyl", "molecule": "CCCC=O", "product": "C[CH]CC=O + [H]", "bond_dissociation_enthalpy_kcal_per_mol": 98.8}
{"substituent": "methoxymethyl", "molecule": "CCCCOC", "product": "C[CH]CCOC + [H]", "bond_dissociation_enthalpy_kcal_per_mol": 98.8}
{"substituent": "H", "molecule": "CCC", "product": "C[CH]C + [H]", "bond_dissociation_enthalpy_kcal_per_mol": 98.4}
{"substituent": "trifluoromethoxy", "molecule": "CCCOC(F)(F)F", "product": "C[CH]COC(F)(F)F + [H]", "bond_dissociation_enthalpy_kcal_per_mol": 100.1}
{"substituent": "4-chlorophenyl", "molecule": "CCCc1ccc(Cl)cc1", "product": "C[CH]Cc1ccc(Cl)cc1 + [H]", "bond_dissociation_enthalpy_kcal_per_mol": 99.1}
{"substituent": "cyano", "molecule": "CCCC#N", "product": "C[CH]CC#N + [H]", "bond_dissociation_enthalpy_kcal_per_mol": 100.2}
{"substituent": "hydroxy", "molecule": "CCCO", "product": "C[CH]CO + [H]", "bond_dissociation_enthalpy_kcal_per_mol": 99.0}
{"substituent": "2-oxopropyl", "molecule": "CCCCC(C)=O", "product": "C[CH]CCC(C)=O + [H]", "bond_dissociation_enthalpy_kcal_per_mol": 99.0}
{"substituent": "aminomethyl", "molecule": "CCCCN", "product": "C[CH]CCN + [H]", "bond_dissociation_enthalpy_kcal_per_mol": 98.3}

{"substituent": "benzyl", "molecule": "COC(=O)COC(=O)CCc1ccccc1", "product": "COC(=O)[CH]OC(=O)CCc1ccccc1 + [H]", "bond_dissociation_enthalpy_kcal_per_mol": 93.4}
{"substituent": "H", "molecule": "COC(=O)COC(C)=O", "product": "COC(=O)[CH]OC(C)=O + [H]", "bond_dissociation_enthalpy_kcal_per_mol": 93.1}
{"substituent": "hydroperoxy", "molecule": "COC(=O)COC(=O)COO", "product": "COC(=O)[CH]OC(=O)COO + [H]", "bond_dissociation_enthalpy_kcal_per_mol": 94.5}
{"substituent": "vinyl", "molecule": "C=CCC(=O)OCC(=O)OC", "product": "C=CCC(=O)O[CH]C(=O)OC + [H]", "bond_dissociation_enthalpy_kcal_per_mol": 93.5}
{"substituent": "nitro", "molecule": "COC(=O)COC(=O)C[N+](=O)[O-]", "product": "COC(=O)[CH]OC(=O)C[N+](=O)[O-] + [H]", "bond_dissociation_enthalpy_kcal_per_mol": 94.9}
{"substituent": "carboxy", "molecule": "COC(=O)COC(=O)CC(=O)O", "product": "COC(=O)[CH]OC(=O)CC(=O)O + [H]", "bond_dissociation_enthalpy_kcal_per_mol": 93.5}
{"substituent": "formyl", "molecule": "COC(=O)COC(=O)CC=O", "product": "COC(=O)[CH]OC(=O)CC=O + [H]", "bond_dissociation_enthalpy_kcal_per_mol": 94.4}
{"substituent": "amino", "molecule": "COC(=O)COC(=O)CN", "product": "COC(=O)[CH]OC(=O)CN + [H]", "bond_dissociation_enthalpy_kcal_per_mol": 94.8}
{"substituent": "phenyl", "molecule": "COC(=O)COC(=O)Cc1ccccc1", "product": "COC(=O)[CH]OC(=O)Cc1ccccc1 + [H]", "bond_dissociation_enthalpy_kcal_per_mol": 93.3}
{"substituent": "methoxy", "molecule": "COCC(=O)OCC(=O)OC", "product": "COCC(=O)O[CH]C(=O)OC + [H]", "bond_dissociation_enthalpy_kcal_per_mol": 93.3}
{"substituent": "hydroxy", "molecule": "COC(=O)COC(=O)CO", "product": "COC(=O)[CH]OC(=O)CO + [H]", "bond_dissociation_enthalpy_kcal_per_mol": 94.2}
{"substituent": "bromo", "molecule": "COC(=O)COC(=O)CBr", "product": "COC(=O)[CH]OC(=O)CBr + [H]", "bond_dissociation_enthalpy_kcal_per_mol": 94.3}